# Bonds broken and formed, computed (isolated molecules, 298.15 K, bond dissociation enthalpies in kcal/mol, machine-learned potential, ±0.6 kcal/mol)

CC(C)(C)c1cccc(NC(=O)CC(=O)O)c1 + hydrogen sulfide (S) → CC(C)(C)S + O=C(O)CC(=O)Nc1ccccc1: ΔH 4.1 kcal/mol
  broken: C-C in CC(C)(C)c1cccc(NC(=O)CC(=O)O)c1 98.7, S-H in hydrogen sulfide (S) 90.9
  formed: C-S in CC(C)(C)S 73.0, C-H in O=C(O)CC(=O)Nc1ccccc1 112.5

C=CCCC(=O)C=CS(C)=O + methane (C) → CC(=O)C=CS(C)=O + 1-butene (C=CCC): ΔH 3.0 kcal/mol
  broken: C-C in C=CCCC(=O)C=CS(C)=O 82.3, C-H in methane (C) 104.7
  formed: C-C in CC(=O)C=CS(C)=O 82.4, C-H in 1-butene (C=CCC) 101.6